Computed geometry (isolated molecules, Å, at the energy minimum)

32
C13H17OP
C 0.737 1.751 0.667
C -0.618 -1.319 2.283
H 0.643 -0.379 -1.062
C -0.545 0.746 -5.597
O -0.497 1.931 -4.827
C 0.168 2.944 -1.427
H -1.383 -3.244 4.262
C 0.393 0.565 -1.525
C 1.367 -2.863 3.459
H 0.206 3.869 -0.866
C -0.187 1.796 -3.511
H 2.133 -2.526 2.762
H -0.342 3.914 -3.279
H -1.313 -2.117 2.029
H -0.804 1.054 -6.604
H 0.089 -0.342 -3.438
C -0.139 2.981 -2.773
C 0.403 0.837 1.600
H -0.598 -2.706 5.759
H 0.424 0.243 -5.608
C -1.022 -2.373 4.812
H -1.007 -0.358 0.466
H -1.862 -1.715 5.030
H 1.860 -3.208 4.368
C 0.090 0.585 -2.886
H 0.764 0.990 2.609
H -1.305 0.060 -5.218
C 0.419 1.733 -0.765
H 1.299 2.616 1.003
H 0.820 -3.694 3.012
C -0.450 -0.320 1.395
P 0.258 -1.452 3.869

Structure: COc1ccc(/C=C\C=C/P(C)C)cc1

30
C12H14O3S
H 2.646 3.589 -1.076
H -0.457 -5.682 1.153
C -0.739 -1.075 -0.030
H -1.473 -0.683 0.663
H -1.590 -6.936 0.569
C -1.815 -3.284 0.042
O 1.164 5.137 0.611
H -0.134 -2.863 -1.112
H 2.186 6.841 0.340
H 2.115 5.810 -1.106
H -0.697 3.758 1.595
H 0.944 -0.739 -1.214
H -2.600 -2.983 0.724
O -3.289 -5.204 -0.844
C -0.857 -2.463 -0.409
H -2.172 -5.672 1.684
H 2.171 1.228 -1.512
H -1.174 1.385 1.159
H 3.193 5.379 0.246
C 1.811 3.119 -0.582
C 0.470 1.117 -0.218
C 1.537 1.776 -0.827
O -0.898 -5.128 -1.530
S -1.916 -4.929 -0.539
C -1.484 -5.897 0.874
C -0.335 1.856 0.665
C 0.241 -0.290 -0.518
C 2.231 5.819 -0.021
C -0.078 3.186 0.919
C 0.999 3.829 0.296

Structure: COc1ccc(/C=C/C=C/S(C)(=O)=O)cc1